# Computed proton affinities of CC(C)CC(O)N=O (isolated molecules, 298.15 K, machine-learned potential, ±0.02 eV)

{"ion_formed": "CC(C)CC([OH2+])N=O", "atom": "O", "proton_affinity_ev": 7.910}